Computed positions (bohr), a relaxed molecule. Atoms in no particular order

Positions:
H1 -3.046 -2.812 -0.617
Cl2 -3.397 -2.056 3.733
C3 -3.412 -1.123 0.486
H4 3.517 -2.817 -1.091
O5 3.914 2.684 -1.913
H6 -1.744 2.500 1.234
C7 -1.445 0.891 -0.016
H8 1.880 -1.284 -3.223
C9 1.228 -0.101 0.330
O10 3.158 3.530 2.028
H11 -1.656 1.536 -1.969
H12 1.523 -0.763 2.250
N13 2.949 2.238 0.133
N14 1.831 -2.000 -1.451
H15 -5.295 -0.419 0.088

SMILES: N[C@H](CCCl)[N+](=O)[O-]